Electron affinities of radicals, calculated (gas phase, 298.15 K, machine-learned potential, ±0.6 kcal/mol):

| radical | anion | electron affinity (kcal/mol) |
| --- | --- | --- |
| [CH2]S(=O)(=O)OCc1ccc(C(F)(F)F)cc1 | [CH2-]S(=O)(=O)OCc1ccc(C(F)(F)F)cc1 | 62.6 |